Bonds broken and formed (computed, gas phase, 298.15 K, bond dissociation enthalpies in kJ/mol, ±2 kJ/mol):

CC(=O)OC1CCCCC1Cl + Cl → ClCl + CC(=O)OC1CCCCC1; broken Cl-C in CC(=O)OC1CCCCC1Cl 359.0, Cl-H in Cl 431.1; formed Cl-Cl in ClCl 242.0, C-H in CC(=O)OC1CCCCC1 419.1; ΔH 790.1 - 661.1 = 129.0 kJ/mol

NC(F)C(=O)NCCc1ccccc1 + [H][H] → c1ccccc1 + CCNC(=O)C(N)F; broken C-C in NC(F)C(=O)NCCc1ccccc1 436.8, H-H in [H][H] 435.4; formed C-H in c1ccccc1 471.0, C-H in CCNC(=O)C(N)F 428.0; ΔH 872.2 - 899.0 = -26.8 kJ/mol